Geometry, calculated (isolated molecules, Å, at the energy minimum):

**CS[C@]1(CO)N[C@H](C[C@H]2OCC[C@@H]2C(F)(F)F)N[C@H]1C(N)=O, C12H20F3N3O3S**

Rotational constants (GHz): 0.444, 0.167, 0.161

42
C12H20F3N3O3S
C 1.4230 -2.0406 2.1146
S -0.2988 -1.5210 2.0843
C -0.7783 -2.0120 0.3666
C -0.8981 -3.5376 0.3424
O -1.0189 -4.0643 -0.9619
N 0.1930 -1.5574 -0.6102
C -0.3388 -0.3479 -1.2697
C 0.7337 0.7049 -1.4865
C 1.3312 1.3168 -0.2235
O 2.7174 1.5549 -0.4878
C 3.0845 2.8515 -0.0448
C 1.8282 3.6838 -0.2313
C 0.7249 2.6923 0.1530
C 0.3655 2.8040 1.6149
F -0.6370 1.9724 1.9407
F 1.3902 2.5169 2.4261
F -0.0472 4.0402 1.9237
N -1.4636 0.1014 -0.4492
C -2.0302 -1.1386 0.0868
C -3.0716 -1.7215 -0.8730
N -3.5630 -0.8312 -1.7506
O -3.4652 -2.8779 -0.8019
H 1.9031 -1.4899 2.9199
H 1.8834 -1.7754 1.1642
H 1.5227 -3.1066 2.3016
H -1.7272 -3.8379 0.9817
H 0.0218 -3.9490 0.7559
H -1.9488 -3.9574 -1.1959
H 0.3210 -2.3019 -1.2865
H -0.7386 -0.6217 -2.2523
H 1.5520 0.2157 -2.0136
H 0.3524 1.4912 -2.1431
H 1.2427 0.6097 0.6074
H 3.9192 3.1833 -0.6574
H 3.3953 2.8312 1.0022
H 1.7175 3.9542 -1.2799
H 1.8090 4.5925 0.3657
H -0.2009 2.8793 -0.3900
H -1.1139 0.6294 0.3412
H -2.5772 -0.9321 1.0095
H -3.2066 0.1089 -1.7324
H -4.3076 -1.1124 -2.3608

**CS[C@]1(CO)N[C@H](C[C@H]2OCC[C@@H]2C(F)(F)F)N[C@@H]1C(N)=O, C12H20F3N3O3S**

Rotational constants (GHz): 0.458, 0.154, 0.141

42
C12H20F3N3O3S
C -1.8930 -3.0726 -2.0714
S -0.9011 -1.6770 -1.5052
C -1.8901 -0.9479 -0.1508
C -3.3902 -1.1463 -0.3333
O -3.8562 -0.5998 -1.5414
N -1.5715 0.4881 -0.1538
C -0.9734 0.8303 1.1293
C 0.1021 1.9009 1.0324
C 1.2317 1.5516 0.0883
O 0.8023 1.7465 -1.2554
C 1.9910 1.7553 -2.0323
C 2.9538 2.6393 -1.2403
C 2.4846 2.4415 0.2148
C 3.5387 1.8128 1.0832
F 4.5933 2.6199 1.2456
F 3.9987 0.6630 0.5703
F 3.0645 1.5317 2.3074
N -0.4338 -0.4421 1.6276
C -1.4471 -1.4230 1.2606
C -0.9691 -2.8623 1.2689
N 0.3476 -3.0349 1.5266
O -1.7598 -3.7733 1.0974
H -2.0535 -3.7874 -1.2691
H -2.8336 -2.7197 -2.4849
H -1.3044 -3.5385 -2.8593
H -3.6451 -2.2043 -0.3209
H -3.8775 -0.6696 0.5252
H -3.5157 0.3003 -1.5729
H -0.9318 0.7103 -0.9082
H -1.7630 1.1950 1.8003
H -0.3458 2.8434 0.7116
H 0.5121 2.0530 2.0325
H 1.5133 0.5010 0.2222
H 2.3798 0.7370 -2.1269
H 1.7457 2.1402 -3.0174
H 3.9937 2.3553 -1.3853
H 2.8409 3.6808 -1.5287
H 2.2283 3.3923 0.6804
H -0.3111 -0.4111 2.6334
H -2.3239 -1.3906 1.9212
H 0.9455 -2.2352 1.4058
H 0.7231 -3.9539 1.3723

**CS[C@]1(CO)N[C@H](C[C@@H]2OCC[C@@H]2C(F)(F)F)N[C@@H]1C(N)=O, C12H20F3N3O3S**

Rotational constants (GHz): 0.497, 0.142, 0.138

42
C12H20F3N3O3S
C -2.1044 1.8036 -2.7909
S -1.0092 1.2095 -1.4873
C -2.0867 0.2065 -0.3896
C -3.5472 0.6286 -0.4227
O -3.7369 1.9475 0.0397
N -1.5460 0.3346 0.9705
C -0.7435 -0.8802 1.2726
C 0.5976 -0.5668 1.9209
C 1.5326 0.2678 1.0675
O 1.9739 -0.4880 -0.0512
C 2.9565 0.3263 -0.6732
C 3.7869 0.8958 0.4824
C 2.8346 0.8126 1.6955
C 3.4301 -0.0419 2.7883
F 4.6265 0.4346 3.1633
F 3.6142 -1.3119 2.4133
F 2.6637 -0.0584 3.8879
N -0.6420 -1.6400 0.0307
C -1.8937 -1.3073 -0.6348
C -1.9683 -1.7426 -2.0816
N -1.0648 -2.6825 -2.4318
O -2.8086 -1.2943 -2.8422
H -2.5317 0.9705 -3.3404
H -1.4729 2.3956 -3.4501
H -2.8770 2.4387 -2.3662
H -4.0974 -0.0850 0.2003
H -3.9424 0.5710 -1.4324
H -3.3959 1.9704 0.9382
H -0.9873 1.1745 1.0367
H -1.3200 -1.4863 1.9747
H 1.0841 -1.5059 2.1823
H 0.3987 -0.0324 2.8507
H 1.0003 1.1513 0.6866
H 2.4630 1.1233 -1.2378
H 3.5262 -0.2982 -1.3545
H 4.6735 0.2902 0.6535
H 4.1088 1.9159 0.2923
H 2.6605 1.7870 2.1493
H 0.1256 -1.2451 -0.5113
H -2.7029 -1.8307 -0.1102
H -0.4649 -3.0854 -1.7346
H -1.1139 -3.0728 -3.3546

**CS[C@]1(COc2cc[nH]c2)CCCN(C(=O)O)C1, C12H18N2O3S**

Rotational constants (GHz): 0.750, 0.196, 0.185

36
C12H18N2O3S
C -1.4561 2.7869 -0.2095
S 0.2165 2.4635 0.3824
C 0.4268 0.6706 0.1237
C -0.5771 -0.0642 1.0007
O -0.3998 -1.4608 0.8242
C -1.2525 -2.2355 1.5522
C -2.2030 -1.8336 2.5289
C -2.8060 -2.9863 2.9827
N -2.2567 -4.0419 2.3227
C -1.3019 -3.6042 1.4371
C 1.8568 0.3425 0.5786
C 2.9235 0.8891 -0.3660
C 2.6503 0.4361 -1.7923
N 1.3001 0.8070 -2.1840
C 1.1337 1.8304 -3.0489
O 2.0193 2.4127 -3.6387
O -0.1771 2.1421 -3.2452
C 0.2493 0.2656 -1.3465
H -2.2109 2.2912 0.3950
H -1.5879 3.8626 -0.1115
H -1.5612 2.5203 -1.2574
H -1.6018 0.2057 0.7287
H -0.4087 0.2129 2.0452
H -2.4226 -0.8366 2.8659
H -3.5756 -3.1252 3.7196
H -2.5154 -4.9998 2.4543
H -0.7456 -4.2753 0.8106
H 1.9337 -0.7464 0.6237
H 2.0050 0.7199 1.5923
H 3.9069 0.5368 -0.0523
H 2.9381 1.9790 -0.3385
H 3.3392 0.8857 -2.4999
H 2.7324 -0.6526 -1.8616
H -0.1506 2.8532 -3.8938
H 0.2975 -0.8247 -1.3949
H -0.7187 0.5732 -1.7273